Computed reaction thermochemistry (gas phase, 298.15 K, ±2 kJ/mol):

reaction: type | reaction enthalpy (kJ/mol)
C=CC=NCF + Cl -> CC(Cl)C=NCF: addition of hydrogen chloride to the C=C bond | -54.0
C=CC=NCF + Cl -> FCN=CCCCl: addition of hydrogen chloride to the C=C bond | -45.2
NCN=CCC(N)=O + C -> CC(N)=O + CC=NCN: exchange of groups with methane | 13.6
NCN=CCC(N)=O + ClCl -> NCN=CC(Cl)C(N)=O + Cl: chlorination of a saturated carbon | -105.6